## Calculated electron affinities of radicals (isolated molecules, 298.15 K, from a machine-learned potential, ±3 kJ/mol)

{"radical": "CO[CH]C(=O)C1CSCCCSC1", "anion": "CO[CH-]C(=O)C1CSCCCSC1", "electron_affinity_kj_per_mol": 177.4}
{"radical": "COCC(=O)[C]1CSCCCSC1", "anion": "COCC(=O)[C-]1CSCCCSC1", "electron_affinity_kj_per_mol": 198.2}
{"radical": "CO[CH]C(=O)N(C(=O)CF)c1c(F)nc(F)nc1C(F)(F)F", "anion": "CO[CH-]C(=O)N(C(=O)CF)c1c(F)nc(F)nc1C(F)(F)F", "electron_affinity_kj_per_mol": 256.4}
{"radical": "COCC(=O)N(C(=O)[CH]F)c1c(F)nc(F)nc1C(F)(F)F", "anion": "COCC(=O)N(C(=O)[CH-]F)c1c(F)nc(F)nc1C(F)(F)F", "electron_affinity_kj_per_mol": 280.3}